Tautomeric equilibria, calculated (isolated molecules, 298.15 K, machine-learned potential, ±0.5 kcal/mol)

tautomer A	tautomer B	ΔH (A to B) (kcal/mol)	ΔG (A to B) (kcal/mol)	B at equilibrium (%)
C=C(O)NCN=C(O)CBr	CC(=O)NCNC(=O)CBr	-40.4	-41.6	>99
CC(O)=NCNC(O)=CBr	CC(=O)NCNC(=O)CBr	-38.5	-38.9	>99
CC(=O)NCN=C(O)CBr	CC(=O)NCNC(=O)CBr	-11.4	-12.6	>99
CC(=O)NCNC(O)=CBr	CC(=O)NCNC(=O)CBr	-23.0	-23.3	>99
C=C(O)NCNC(O)=CC#N	CC(=O)NCNC(=O)CC#N	-42.0	-42.9	>99
CC(=O)NCN=C(O)CC#N	CC(=O)NCNC(=O)CC#N	-11.2	-12.3	>99
CC(O)=NCN=C(O)CC#N	CC(=O)NCNC(=O)CC#N	-26.7	-27.4	>99
C=C(O)NCNC(=O)CC#N	CC(=O)NCNC(=O)CC#N	-25.1	-26.9	>99
CC(=O)NCN=C(O)CC(F)(F)F	CC(=O)NCNC(=O)CC(F)(F)F	-10.7	-11.5	>99
C=C(O)NCNC(=O)CC(F)(F)F	CC(=O)NCNC(=O)CC(F)(F)F	-25.5	-26.2	>99
CC(O)=NCNC(O)=CC(F)(F)F	CC(=O)NCNC(=O)CC(F)(F)F	-36.5	-36.8	>99
CC(=O)NCNC(O)=CC(F)(F)F	CC(=O)NCNC(=O)CC(F)(F)F	-21.3	-21.4	>99
C=C(O)NCN=C(O)CCc1ccccc1	CC(=O)NCNC(=O)CCc1ccccc1	-41.3	-42.7	>99
C=C(O)NCNC(=O)CCc1ccccc1	CC(=O)NCNC(=O)CCc1ccccc1	-29.0	-28.8	>99
CC(O)=NCNC(=O)CCc1ccccc1	CC(=O)NCNC(=O)CCc1ccccc1	-12.4	-13.2	>99
C=C(O)NCNC(O)=CCc1ccccc1	CC(=O)NCNC(=O)CCc1ccccc1	-53.7	-53.9	>99